Relaxed molecules: calculated positions (Å); atoms in the order of the SMILES, hydrogens last

atom	x (Å)	y (Å)	z (Å)
O1	-2.425	2.641	-0.232
N2	-1.543	2.015	-0.810
O3	-1.028	2.296	-1.869
C4	-1.106	0.794	-0.088
N5	-0.199	0.092	-0.582
C6	0.186	-1.089	0.159
C7	1.678	-1.063	0.408
F8	2.028	0.006	1.126
F9	2.378	-1.048	-0.719
F10	2.032	-2.152	1.100
H11	-1.668	0.665	0.833
H12	-0.022	-1.963	-0.454
H13	-0.311	-1.193	1.126

Bonds of each atom but hydrogen, with their lengths:
O1: N2 1.226
N2: O1 1.226, O3 1.211, C4 1.484
O3: N2 1.211
C4: N2 1.484, N5 1.249, H11 1.087
N5: C4 1.249, C6 1.446
C6: N5 1.446, C7 1.513, H12 1.088, H13 1.092
C7: C6 1.513, F8 1.334, F9 1.327, F10 1.338
F8: C7 1.334
F9: C7 1.327
F10: C7 1.338

Double bonds: O1=N2, C4=N5

SMILES: O=[N+]([O-])/C=N/CC(F)(F)F

---

atom	x (Å)	y (Å)	z (Å)
C1	-2.509	1.470	-2.969
C2	-2.619	0.428	-2.373
C3	-2.752	-0.834	-1.650
C4	-1.680	-1.094	-0.612
C5	-1.759	-2.270	0.139
C6	-0.790	-2.551	1.088
C7	0.259	-1.663	1.302
C8	0.353	-0.479	0.569
C9	1.472	0.429	0.844
C10	1.594	1.659	0.325
O11	2.592	2.543	0.546
C12	3.618	2.118	1.423
C13	-0.630	-0.216	-0.397
H14	-2.420	2.386	-3.498
H15	-3.729	-0.856	-1.165
H16	-2.750	-1.652	-2.374
H17	-2.576	-2.961	-0.026
H18	-0.849	-3.462	1.667
H19	1.011	-1.887	2.046
H20	2.220	0.056	1.529
H21	0.864	2.083	-0.348
H22	4.320	2.942	1.488
H23	4.122	1.232	1.031
H24	3.215	1.896	2.413
H25	-0.580	0.682	-0.997

Bonds of each atom but hydrogen, with their lengths:
C1: C2 1.205, H14 1.062
C2: C1 1.205, C3 1.461
C3: C2 1.461, C4 1.515, H15 1.091, H16 1.092
C4: C3 1.515, C5 1.398, C13 1.385
C5: C4 1.398, C6 1.385, H17 1.083
C6: C5 1.385, C7 1.391, H18 1.081
C7: C6 1.391, C8 1.396, H19 1.081
C8: C7 1.396, C9 1.467, C13 1.403
C9: C8 1.467, C10 1.341, H20 1.081
C10: C9 1.341, O11 1.351, H21 1.080
O11: C10 1.351, C12 1.415
C12: O11 1.415, H22 1.084, H23 1.092, H24 1.092
C13: C4 1.385, C8 1.403, H25 1.081

Double bond: C9=C10
Triple bond: C1#C2
Aromatic bonds: C4:C5, C4:C13, C5:C6, C6:C7, C7:C8, C8:C13

SMILES: C#CCc1cccc(/C=C/OC)c1

---

atom	x (Å)	y (Å)	z (Å)
C1	3.665	2.422	2.777
C2	2.263	2.257	2.264
C3	1.326	1.507	2.977
C4	0.033	1.336	2.500
C5	-0.367	1.913	1.295
C6	-1.754	1.698	0.761
C7	-1.901	0.499	-0.136
C8	-0.912	-0.332	-0.478
C9	-1.031	-1.499	-1.360
C10	-2.246	-1.923	-1.915
C11	-2.302	-3.023	-2.751
C12	-1.136	-3.731	-3.053
C13	-1.193	-4.868	-3.924
N14	-1.242	-5.786	-4.629
C15	0.082	-3.328	-2.507
C16	0.125	-2.223	-1.669
C17	0.565	2.663	0.583
C18	1.861	2.833	1.062
H19	4.173	3.241	2.273
H20	4.249	1.516	2.612
H21	3.670	2.625	3.846
H22	1.612	1.057	3.919
H23	-0.677	0.750	3.070
H24	-2.457	1.595	1.592
H25	-2.078	2.583	0.207
H26	-2.902	0.336	-0.521
H27	0.082	-0.147	-0.087
H28	-3.159	-1.391	-1.691
H29	-3.244	-3.341	-3.175
H30	0.983	-3.877	-2.739
H31	1.071	-1.911	-1.247
H32	0.275	3.122	-0.354
H33	2.566	3.428	0.494

Bonds of each atom but hydrogen, with their lengths:
C1: C2 1.502, H19 1.088, H20 1.090, H21 1.088
C2: C1 1.502, C3 1.396, C18 1.392
C3: C2 1.396, C4 1.389, H22 1.082
C4: C3 1.389, C5 1.395, H23 1.083
C5: C4 1.395, C6 1.502, C17 1.392
C6: C5 1.502, C7 1.505, H24 1.093, H25 1.093
C7: C6 1.505, C8 1.336, H26 1.085
C8: C7 1.336, C9 1.468, H27 1.084
C9: C8 1.468, C10 1.401, C16 1.399
C10: C9 1.401, C11 1.383, H28 1.080
C11: C10 1.383, C12 1.397, H29 1.081
C12: C11 1.397, C13 1.433, C15 1.394
C13: C12 1.433, N14 1.159
N14: C13 1.159
C15: C12 1.394, C16 1.387, H30 1.080
C16: C9 1.399, C15 1.387, H31 1.082
C17: C5 1.392, C18 1.392, H32 1.083
C18: C2 1.392, C17 1.392, H33 1.083

Double bond: C7=C8
Triple bond: C13#N14
Aromatic bonds: C2:C3, C2:C18, C3:C4, C4:C5, C5:C17, C9:C10, C9:C16, C10:C11, C11:C12, C12:C15, C15:C16, C17:C18

SMILES: Cc1ccc(C/C=C/c2ccc(C#N)cc2)cc1